Computed positions (Å), displacements from the relaxed shape (Å), forces (eV/Å, ±0.009) and work on the way back, half of force times distance (eV), distorted molecules. Atoms in the order of the SMILES, hydrogens last

## O=C(Cc1ccc(Cl)cc1)C(=O)CC1CCC1

{"atoms": ["O", "C", "C", "C", "C", "C", "C", "Cl", "C", "C", "C", "O", "C", "C", "C", "C", "C", "H", "H", "H", "H", "H", "H", "H", "H", "H", "H", "H", "H", "H", "H", "H"],
 "positions": [[-0.612, 1.325, -2.772], [0.38, 0.879, -2.242], [1.5, 1.73, -1.693], [1.438, 1.661, -0.186], [0.398, 2.296, 0.494], [0.29, 2.209, 1.876], [1.234, 1.474, 2.581], [1.106, 1.357, 4.303], [2.276, 0.831, 1.928], [2.368, 0.923, 0.544], [0.538, -0.641, -2.063], [1.654, -1.106, -1.994], [-0.806, -1.119, -1.932], [-1.4, -1.123, -0.618], [-0.665, -1.49, 0.692], [-2.036, -1.877, 1.289], [-2.571, -2.016, -0.154], [2.453, 1.342, -2.046], [1.354, 2.747, -2.051], [-0.337, 2.865, -0.063], [-0.513, 2.703, 2.403], [2.997, 0.261, 2.495], [3.163, 0.405, 0.024], [-0.469, -2.492, -2.008], [-1.396, -1.17, -2.769], [-1.705, -0.075, -0.59], [-0.033, -2.367, 0.544], [-0.085, -0.713, 1.187], [-2.494, -1.031, 1.799], [-2.081, -2.75, 1.934], [-2.442, -3.035, -0.522], [-3.583, -1.683, -0.369]],
 "displacements": [[0.0, 0.0, 0.0], [0.0, 0.0, 0.0], [0.0, 0.0, 0.0], [0.0, 0.0, 0.0], [0.0, 0.0, 0.0], [0.0, 0.0, 0.0], [0.0, 0.0, 0.0], [0.0, 0.0, 0.0], [0.0, 0.0, 0.0], [0.0, 0.0, 0.0], [0.0, 0.0, 0.0], [0.0, 0.0, 0.0], [-0.078, 0.317, 0.017], [0.0, 0.0, 0.0], [0.0, 0.0, 0.0], [0.0, 0.0, 0.0], [0.0, 0.0, 0.0], [0.0, 0.0, 0.0], [0.0, 0.0, 0.0], [0.0, 0.0, 0.0], [0.0, 0.0, 0.0], [0.0, 0.0, 0.0], [0.0, 0.0, 0.0], [0.0, 0.0, 0.0], [0.0, 0.0, 0.0], [0.0, 0.0, 0.0], [0.0, 0.0, 0.0], [0.0, 0.0, 0.0], [0.0, 0.0, 0.0], [0.0, 0.0, 0.0], [0.0, 0.0, 0.0], [0.0, 0.0, 0.0]],
 "forces": [[-0.034, 0.028, 0.073], [1.069, 0.702, -0.24], [-0.099, 0.145, -0.012], [0.014, 0.003, 0.019], [-0.008, 0.009, -0.035], [-0.019, 0.005, 0.034], [-0.003, 0.023, -0.003], [-0.001, -0.004, 0.005], [0.005, -0.017, -0.013], [-0.029, 0.017, -0.005], [0.936, 3.108, -0.173], [-0.759, -0.631, 0.037], [2.588, -9.789, 0.021], [-1.192, 1.996, 1.673], [0.146, 0.022, -0.194], [0.018, 0.121, -0.132], [0.079, -0.065, -0.251], [0.013, -0.018, -0.011], [0.037, 0.039, 0.019], [0.017, -0.013, 0.012], [0.015, -0.01, -0.01], [0.01, -0.006, 0.007], [0.009, -0.001, 0.004], [-0.778, 3.037, 0.019], [-1.535, 1.063, -1.792], [-0.563, 0.3, 1.092], [0.006, -0.039, -0.04], [-0.014, -0.002, -0.02], [0.008, -0.01, -0.006], [0.019, -0.022, -0.037], [0.04, -0.011, -0.033], [0.007, 0.022, -0.009]],
 "work": [[0.0], [0.0], [0.0], [0.0], [0.0], [0.0], [0.0], [0.0], [0.0], [0.0], [0.0], [0.0], [1.652], [0.0], [0.0], [0.0], [0.0], [0.0], [0.0], [0.0], [0.0], [0.0], [0.0], [0.0], [0.0], [0.0], [0.0], [0.0], [0.0], [0.0], [0.0], [0.0]]}

Sum of the work: 1.652 eV. Energy above the relaxed shape: 2.088 eV

## COC[C@@H](O)/C=C/C=O

{"atoms": ["C", "O", "C", "C", "O", "C", "C", "C", "O", "H", "H", "H", "H", "H", "H", "H", "H", "H", "H"],
 "positions": [[0.552, -0.808, -3.108], [-0.284, -0.823, -1.983], [0.232, -0.176, -0.867], [-0.699, -0.491, 0.249], [-0.891, -1.856, 0.311], [0.005, 0.15, 1.425], [-0.584, 1.286, 2.067], [0.296, 1.573, 3.389], [-0.25, 2.712, 3.947], [0.916, 0.145, -3.502], [1.506, -1.325, -2.874], [0.044, -1.164, -3.945], [0.428, 0.806, -1.163], [1.317, -0.601, -0.652], [-1.584, 0.121, -0.224], [-0.99, -2.123, -0.5], [0.557, -0.551, 1.833], [-1.355, 1.943, 1.63], [0.85, 0.992, 3.649]],
 "displacements": [[-0.027, -0.019, 0.05], [0.014, -0.009, 0.068], [-0.024, 0.0, 0.056], [0.003, -0.068, 0.019], [0.017, -0.044, -0.081], [0.134, 0.046, -0.077], [-0.084, 0.04, -0.022], [0.128, -0.124, 0.073], [-0.154, -0.02, 0.058], [0.106, -0.094, -0.052], [-0.005, -0.014, 0.055], [-0.032, 0.128, 0.034], [0.053, -0.092, -0.064], [0.081, 0.006, 0.033], [0.064, 0.038, -0.232], [0.055, 0.044, -0.007], [-0.1, -0.052, -0.113], [-0.065, 0.071, -0.065], [-0.099, -0.026, -0.052]],
 "forces": [[1.96, 0.423, 0.816], [-0.586, -0.291, -1.304], [3.622, -2.693, -0.837], [-0.258, 3.384, -2.032], [0.685, 2.17, 7.7], [-7.684, 4.126, -0.97], [5.578, -3.441, 0.817], [-19.324, 18.581, -6.934], [4.137, -5.712, -1.257], [-0.386, 0.824, 0.834], [-0.623, -0.309, -0.306], [-0.878, -1.377, -0.961], [-0.219, 2.092, 0.392], [-1.72, 0.405, -0.186], [0.499, -1.191, 1.907], [-0.836, -2.461, -7.033], [3.432, -2.583, 2.573], [0.637, -0.415, 0.68], [11.967, -11.533, 6.099]],
 "work": [[0.01], [0.047], [0.067], [0.135], [0.354], [0.383], [0.312], [2.642], [0.298], [0.081], [0.005], [0.09], [0.115], [0.072], [0.228], [0.053], [0.25], [0.058], [0.601]]}

Sum of the work: 5.798 eV. Energy above the relaxed shape: 5.430 eV

## C=C[C@@H](OC/C=C/c1cccs1)c1ccccc1

{"atoms": ["C", "C", "C", "O", "C", "C", "C", "C", "C", "C", "C", "S", "C", "C", "C", "C", "C", "C", "H", "H", "H", "H", "H", "H", "H", "H", "H", "H", "H", "H", "H", "H", "H", "H"],
 "positions": [[-1.989, 3.449, -1.579], [-2.336, 2.179, -1.775], [-1.604, 0.978, -1.243], [-1.415, 0.109, -2.356], [-1.413, -1.272, -2.011], [-0.318, -1.644, -1.067], [-0.54, -2.195, 0.131], [0.475, -2.509, 1.121], [0.294, -3.183, 2.303], [1.485, -3.306, 3.065], [2.553, -2.717, 2.45], [2.118, -2.011, 0.951], [-0.304, 1.323, -0.557], [-0.239, 1.412, 0.83], [0.951, 1.758, 1.463], [2.09, 2.015, 0.707], [2.03, 1.927, -0.681], [0.838, 1.588, -1.31], [-2.583, 4.254, -1.988], [-1.109, 3.715, -1.007], [-3.218, 1.939, -2.357], [-2.256, 0.477, -0.514], [-2.672, -1.634, -1.448], [-1.302, -1.791, -2.963], [0.695, -1.411, -1.383], [-1.56, -2.418, 0.431], [-0.667, -3.576, 2.605], [1.548, -3.804, 4.019], [3.57, -2.655, 2.798], [-1.121, 1.197, 1.421], [0.992, 1.813, 2.541], [3.018, 2.273, 1.195], [2.914, 2.124, -1.272], [0.786, 1.513, -2.387]],
 "displacements": [[0.0, 0.0, 0.0], [0.0, 0.0, 0.0], [0.0, 0.0, 0.0], [0.0, 0.0, 0.0], [0.0, 0.0, 0.0], [0.0, 0.0, 0.0], [0.0, 0.0, 0.0], [0.0, 0.0, 0.0], [0.0, 0.0, 0.0], [0.0, 0.0, 0.0], [0.0, 0.0, 0.0], [0.0, 0.0, 0.0], [0.0, 0.0, 0.0], [0.0, 0.0, 0.0], [0.0, 0.0, 0.0], [0.0, 0.0, 0.0], [0.0, 0.0, 0.0], [0.0, 0.0, 0.0], [0.0, 0.0, 0.0], [0.0, 0.0, 0.0], [0.0, 0.0, 0.0], [0.0, 0.0, 0.0], [-0.29, -0.084, 0.13], [0.0, 0.0, 0.0], [0.0, 0.0, 0.0], [0.0, 0.0, 0.0], [0.0, 0.0, 0.0], [0.0, 0.0, 0.0], [0.0, 0.0, 0.0], [0.0, 0.0, 0.0], [0.0, 0.0, 0.0], [0.0, 0.0, 0.0], [0.0, 0.0, 0.0], [0.0, 0.0, 0.0]],
 "forces": [[0.017, -0.001, 0.013], [0.004, 0.024, -0.031], [-0.013, 0.098, 0.111], [-0.193, -0.655, 0.2], [-2.84, -0.346, 1.118], [-0.402, -0.049, 0.179], [0.032, -0.046, 0.098], [0.015, 0.009, -0.038], [-0.025, -0.008, 0.014], [-0.006, 0.015, -0.027], [0.001, 0.001, -0.016], [0.009, -0.014, 0.02], [-0.012, -0.006, 0.025], [0.024, 0.011, 0.003], [-0.003, -0.008, -0.04], [-0.056, -0.018, 0.003], [0.041, 0.017, -0.011], [0.003, -0.005, -0.01], [0.001, -0.011, 0.004], [-0.02, -0.003, -0.012], [0.005, -0.006, 0.006], [0.02, -0.019, -0.061], [3.67, 0.988, -1.608], [-0.292, -0.036, 0.11], [-0.046, 0.031, -0.055], [0.028, 0.027, -0.041], [0.02, 0.012, -0.002], [0.001, -0.007, 0.017], [0.001, -0.006, 0.005], [-0.002, -0.004, -0.007], [0.0, 0.001, 0.018], [0.026, 0.01, 0.013], [-0.016, -0.006, 0.005], [0.007, 0.008, -0.003]],
 "work": [[0.0], [0.0], [0.0], [0.0], [0.0], [0.0], [0.0], [0.0], [0.0], [0.0], [0.0], [0.0], [0.0], [0.0], [0.0], [0.0], [0.0], [0.0], [0.0], [0.0], [0.0], [0.0], [0.678], [0.0], [0.0], [0.0], [0.0], [0.0], [0.0], [0.0], [0.0], [0.0], [0.0], [0.0]]}

Sum of the work: 0.678 eV. Energy above the relaxed shape: 0.932 eV

## C=C[C@@H](S/C=C\c1cccs1)[C@H]1CO1

{"atoms": ["C", "C", "C", "S", "C", "C", "C", "C", "C", "C", "S", "C", "C", "O", "H", "H", "H", "H", "H", "H", "H", "H", "H", "H", "H", "H"],
 "positions": [[2.662, -0.509, -2.674], [2.664, 0.278, -1.598], [2.139, -0.236, -0.353], [0.808, 0.724, 0.371], [-0.365, 0.277, -0.837], [-1.696, 0.429, -0.723], [-2.442, 0.952, 0.405], [-2.042, 1.65, 1.523], [-3.115, 1.96, 2.397], [-4.318, 1.502, 1.94], [-4.151, 0.694, 0.445], [2.24, -1.663, -0.061], [1.283, -2.375, 0.78], [1.14, -2.354, -0.647], [2.382, -1.552, -2.62], [2.938, -0.114, -3.641], [2.924, 1.325, -1.695], [3.05, 0.205, 0.483], [0.051, -0.14, -1.743], [-2.286, 0.104, -1.572], [-1.023, 1.953, 1.703], [-2.999, 2.504, 3.322], [-5.286, 1.601, 2.4], [3.199, -2.14, -0.248], [0.531, -1.812, 1.316], [1.56, -3.338, 1.19]],
 "displacements": [[0.0, 0.0, 0.0], [0.0, 0.0, 0.0], [-0.151, -0.073, -0.138], [0.0, 0.0, 0.0], [0.0, 0.0, 0.0], [0.0, 0.0, 0.0], [0.0, 0.0, 0.0], [0.0, 0.0, 0.0], [0.0, 0.0, 0.0], [0.0, 0.0, 0.0], [0.0, 0.0, 0.0], [0.0, 0.0, 0.0], [0.0, 0.0, 0.0], [0.0, 0.0, 0.0], [0.0, 0.0, 0.0], [0.0, 0.0, 0.0], [0.0, 0.0, 0.0], [0.0, 0.0, 0.0], [0.0, 0.0, 0.0], [0.0, 0.0, 0.0], [0.0, 0.0, 0.0], [0.0, 0.0, 0.0], [0.0, 0.0, 0.0], [0.0, 0.0, 0.0], [0.0, 0.0, 0.0], [0.0, 0.0, 0.0]],
 "forces": [[0.264, 0.14, -0.535], [-0.61, -0.351, -1.788], [4.49, 3.115, 5.289], [-0.3, -0.45, -0.654], [-0.635, 0.293, 0.19], [-0.037, -0.041, -0.12], [-0.006, -0.007, -0.028], [0.005, -0.012, -0.014], [0.017, 0.016, 0.031], [-0.002, 0.003, -0.006], [0.012, -0.005, -0.005], [-0.687, -0.97, -0.72], [-0.156, 0.193, -0.113], [-0.334, -1.048, 0.027], [-0.102, 0.058, -0.012], [0.186, -0.09, -0.025], [-0.073, -0.071, 0.264], [-2.086, -1.017, -1.848], [-0.002, 0.012, 0.014], [-0.027, -0.011, 0.013], [0.0, 0.01, 0.014], [-0.002, -0.005, -0.011], [-0.001, 0.001, 0.003], [0.025, 0.227, 0.012], [0.0, -0.01, 0.017], [0.061, 0.017, 0.008]],
 "work": [[0.0], [0.0], [0.818], [0.0], [0.0], [0.0], [0.0], [0.0], [0.0], [0.0], [0.0], [0.0], [0.0], [0.0], [0.0], [0.0], [0.0], [0.0], [0.0], [0.0], [0.0], [0.0], [0.0], [0.0], [0.0], [0.0]]}

Sum of the work: 0.818 eV. Energy above the relaxed shape: 0.952 eV